Bonds broken and formed (computed, gas phase, 298.15 K, bond dissociation enthalpies in kJ/mol, from a machine-learned potential, ±2 kJ/mol)

CC(C)C1CCC([N+](=O)[O-])CC1 + S (hydrogen sulfide) → CC(C)C1CCC(S)CC1 + O=[NH+][O-]; broken C-N in CC(C)C1CCC([N+](=O)[O-])CC1 265.7, S-H in S (hydrogen sulfide) 380.5; formed C-S in CC(C)C1CCC(S)CC1 314.8, N-H in O=[NH+][O-] 294.5; ΔH 646.2 - 609.3 = 36.9 kJ/mol